## Conformers (calculated, gas phase, atoms numbered as in the SMILES, hydrogens last, machine-learned potential, ±0.4 kJ/mol)

### COC(=O)/C=C/P

{"conformer": "1", "shape": "C1-O2-C3-O4 0°; O2-C3-C5-C6 179°; C5-C6-P7-H13 26°", "delta_e_kj_per_mol": 0.0}
{"conformer": "2", "shape": "C1-O2-C3-O4 0°; O2-C3-C5-C6 1°; C5-C6-P7-H13 -26°", "delta_e_kj_per_mol": 2.7}

### C=Cc1cc(C(=O)O)no1

{"conformer": "1", "shape": "C1-C2-C3-C4 -180°; C4-C5-C6-O7 0°; C5-C6-O8-H15 0°; hydrogen bond O8-H···N9 2.13 Å", "delta_e_kj_per_mol": 0.0}
{"conformer": "2", "shape": "C1-C2-C3-C4 -180°; C4-C5-C6-O7 0°; C5-C6-O8-H15 -180°", "delta_e_kj_per_mol": 2.0}
{"conformer": "3", "shape": "C1-C2-C3-C4 -1°; C4-C5-C6-O7 0°; C5-C6-O8-H15 0°; hydrogen bond O8-H···N9 2.13 Å", "delta_e_kj_per_mol": 2.8}
{"conformer": "4", "shape": "C1-C2-C3-C4 1°; C4-C5-C6-O7 0°; C5-C6-O8-H15 -180°", "delta_e_kj_per_mol": 5.1}
{"conformer": "5", "shape": "C1-C2-C3-C4 180°; C4-C5-C6-O7 180°; C5-C6-O8-H15 180°", "delta_e_kj_per_mol": 7.1}

### ONc1ccc2c(c1)CC[C@H](C[C@H]1CSC[C@@H]1NO)C2

{"conformer": "1", "shape": "H21-O1-N2-C3 -123°; O1-N2-C3-C4 -158°; C10-C11-C12-C13 64°; C11-C12-C13-C14 56°; C16-C17-N18-O19 -75°", "delta_e_kj_per_mol": 0.0}
{"conformer": "2", "shape": "H21-O1-N2-C3 -122°; O1-N2-C3-C4 -159°; C10-C11-C12-C13 62°; C11-C12-C13-C14 55°; C16-C17-N18-O19 71°", "delta_e_kj_per_mol": 0.5}
{"conformer": "3", "shape": "H21-O1-N2-C3 123°; O1-N2-C3-C4 155°; C10-C11-C12-C13 176°; C11-C12-C13-C14 94°; C16-C17-N18-O19 -168°", "delta_e_kj_per_mol": 1.9}
{"conformer": "4", "shape": "H21-O1-N2-C3 122°; O1-N2-C3-C4 158°; C10-C11-C12-C13 61°; C11-C12-C13-C14 54°; C16-C17-N18-O19 170°", "delta_e_kj_per_mol": 6.5}
{"conformer": "5", "shape": "H21-O1-N2-C3 -123°; O1-N2-C3-C4 30°; C10-C11-C12-C13 176°; C11-C12-C13-C14 87°; C16-C17-N18-O19 57°", "delta_e_kj_per_mol": 7.4}

### CCc1ccc(NCc2ncon2)c2ccccc12

{"conformer": "1", "shape": "C1-C2-C3-C4 -100°; C5-C6-N7-C8 -11°; C6-N7-C8-C9 -66°; N7-C8-C9-N10 -52°", "delta_e_kj_per_mol": 0.0}
{"conformer": "2", "shape": "C1-C2-C3-C4 101°; C5-C6-N7-C8 12°; C6-N7-C8-C9 174°; N7-C8-C9-N10 -44°", "delta_e_kj_per_mol": 1.1}
{"conformer": "3", "shape": "C1-C2-C3-C4 -100°; C5-C6-N7-C8 14°; C6-N7-C8-C9 172°; N7-C8-C9-N10 -40°", "delta_e_kj_per_mol": 1.2}
{"conformer": "4", "shape": "C1-C2-C3-C4 0°; C5-C6-N7-C8 -12°; C6-N7-C8-C9 -66°; N7-C8-C9-N10 -52°", "delta_e_kj_per_mol": 1.7}
{"conformer": "5", "shape": "C1-C2-C3-C4 -100°; C5-C6-N7-C8 -10°; C6-N7-C8-C9 -169°; N7-C8-C9-N10 -168°", "delta_e_kj_per_mol": 2.3}

### CN(C)CN([C@H]1C[C@H](S)[C@@H](O)S1)[C@H](O)c1nnsn1

{"conformer": "1", "shape": "C1-N2-C4-N5 169°; N2-C4-N5-C6 147°; C4-N5-C6-C7 -71°; C7-C8-S9-H32 -70°; C8-C10-O11-H34 -83°", "delta_e_kj_per_mol": 0.0}
{"conformer": "2", "shape": "C1-N2-C4-N5 164°; N2-C4-N5-C6 163°; C4-N5-C6-C7 -63°; C7-C8-S9-H32 -173°; C8-C10-O11-H34 70°; hydrogen bond O14-H···N2 1.86 Å", "delta_e_kj_per_mol": 1.7}
{"conformer": "3", "shape": "C1-N2-C4-N5 164°; N2-C4-N5-C6 167°; C4-N5-C6-C7 178°; C7-C8-S9-H32 -69°; C8-C10-O11-H34 149°; hydrogen bond O14-H···N2 1.87 Å", "delta_e_kj_per_mol": 3.1}
{"conformer": "4", "shape": "C1-N2-C4-N5 -168°; N2-C4-N5-C6 -157°; C4-N5-C6-C7 171°; C7-C8-S9-H32 80°; C8-C10-O11-H34 159°; hydrogen bond O14-H···N2 1.92 Å", "delta_e_kj_per_mol": 5.6}
{"conformer": "5", "shape": "C1-N2-C4-N5 -68°; N2-C4-N5-C6 151°; C4-N5-C6-C7 -64°; C7-C8-S9-H32 -55°; C8-C10-O11-H34 -66°", "delta_e_kj_per_mol": 12.8}

### CN(C)CN([C@H]1C[C@@H](S)[C@H](O)S1)[C@H](O)c1nnsn1

{"conformer": "1", "shape": "C1-N2-C4-N5 -72°; N2-C4-N5-C6 166°; C4-N5-C6-C7 179°; C7-C8-S9-H32 171°; C8-C10-O11-H34 -68°; hydrogen bond O14-H···N2 1.86 Å", "delta_e_kj_per_mol": 0.0}
{"conformer": "2", "shape": "C1-N2-C4-N5 168°; N2-C4-N5-C6 157°; C4-N5-C6-C7 -74°; C7-C8-S9-H32 56°; C8-C10-O11-H34 68°; hydrogen bond O14-H···N16 2.27 Å", "delta_e_kj_per_mol": 1.5}
{"conformer": "3", "shape": "C1-N2-C4-N5 -69°; N2-C4-N5-C6 154°; C4-N5-C6-C7 -70°; C7-C8-S9-H32 52°; C8-C10-O11-H34 172°", "delta_e_kj_per_mol": 2.7}
{"conformer": "4", "shape": "C1-N2-C4-N5 168°; N2-C4-N5-C6 146°; C4-N5-C6-C7 -69°; C7-C8-S9-H32 52°; C8-C10-O11-H34 173°", "delta_e_kj_per_mol": 4.2}
{"conformer": "5", "shape": "C1-N2-C4-N5 -167°; N2-C4-N5-C6 -149°; C4-N5-C6-C7 -48°; C7-C8-S9-H32 -56°; C8-C10-O11-H34 171°; hydrogen bond O14-H···N19 2.13 Å", "delta_e_kj_per_mol": 5.5}